# Calculated bond dissociation enthalpies (gas phase, 298.15 K, some bonds left out, ±3 kJ/mol)

## CCCS(=O)(=O)NCC=O

{"bond": "N-H", "radicals_formed": "CCCS(=O)(=O)[N]CC=O + [H]", "bond_dissociation_enthalpy_kj_per_mol": 431}
{"bond": "C-H", "radicals_formed": "[CH2]CCS(=O)(=O)NCC=O + [H]", "bond_dissociation_enthalpy_kj_per_mol": 427}
{"bond": "C-H", "radicals_formed": "CC[CH]S(=O)(=O)NCC=O + [H]", "bond_dissociation_enthalpy_kj_per_mol": 416}
{"bond": "C-H", "radicals_formed": "C[CH]CS(=O)(=O)NCC=O + [H]", "bond_dissociation_enthalpy_kj_per_mol": 408}
{"bond": "C-C", "radicals_formed": "[CH2]C + [CH2]S(=O)(=O)NCC=O", "bond_dissociation_enthalpy_kj_per_mol": 384}
{"bond": "C-H", "radicals_formed": "CCCS(=O)(=O)NC[C]=O + [H]", "bond_dissociation_enthalpy_kj_per_mol": 377}
{"bond": "C-C", "radicals_formed": "[CH3] + [CH2]CS(=O)(=O)NCC=O", "bond_dissociation_enthalpy_kj_per_mol": 373}
{"bond": "C-N", "radicals_formed": "CCCS([NH])(=O)=O + [CH2]C=O", "bond_dissociation_enthalpy_kj_per_mol": 338}
{"bond": "C-H", "radicals_formed": "CCCS(=O)(=O)N[CH]C=O + [H]", "bond_dissociation_enthalpy_kj_per_mol": 336}
{"bond": "C-C", "radicals_formed": "[CH2]NS(=O)(=O)CCC + [CH]=O", "bond_dissociation_enthalpy_kj_per_mol": 328}
{"bond": "C-S", "radicals_formed": "[CH2]CC + O=CCN[S](=O)=O", "bond_dissociation_enthalpy_kj_per_mol": 315}
{"bond": "N-S", "radicals_formed": "CCC[S](=O)=O + [NH]CC=O", "bond_dissociation_enthalpy_kj_per_mol": 310}

## O=C1C=CC(=O)C(c2ccc([N+](=O)[O-])cc2)=C1

{"bond": "C-C", "radicals_formed": "O=C1[C]=CC(=O)C=C1 + O=[N+]([O-])c1cc[c]cc1", "bond_dissociation_enthalpy_kj_per_mol": 492}
{"bond": "C-H", "radicals_formed": "O=C1C=CC(=O)C(c2c[c]c([N+](=O)[O-])cc2)=C1 + [H]", "bond_dissociation_enthalpy_kj_per_mol": 484}
{"bond": "C-H", "radicals_formed": "O=C1C=CC(=O)C(c2[c]cc([N+](=O)[O-])cc2)=C1 + [H]", "bond_dissociation_enthalpy_kj_per_mol": 475}
{"bond": "C-H", "radicals_formed": "O=C1[C]=CC(=O)C(c2ccc([N+](=O)[O-])cc2)=C1 + [H]", "bond_dissociation_enthalpy_kj_per_mol": 474}
{"bond": "C-H", "radicals_formed": "O=C1C=[C]C(=O)C(c2ccc([N+](=O)[O-])cc2)=C1 + [H]", "bond_dissociation_enthalpy_kj_per_mol": 474}
{"bond": "C-H", "radicals_formed": "O=C1[C]=C(c2ccc([N+](=O)[O-])cc2)C(=O)C=C1 + [H]", "bond_dissociation_enthalpy_kj_per_mol": 473}
{"bond": "C-N", "radicals_formed": "O=C1C=CC(=O)C(c2cc[c]cc2)=C1 + O=[N+][O-]", "bond_dissociation_enthalpy_kj_per_mol": 305}

## C#CCCC(C=O)c1ccc(Cl)cc1

{"bond": "C-H", "radicals_formed": "[C]#CCCC(C=O)c1ccc(Cl)cc1 + [H]", "bond_dissociation_enthalpy_kj_per_mol": 557}
{"bond": "C-C", "radicals_formed": "[C]#C + [CH2]CC(C=O)c1ccc(Cl)cc1", "bond_dissociation_enthalpy_kj_per_mol": 529}
{"bond": "C-H", "radicals_formed": "C#CCCC(C=O)c1c[c]c(Cl)cc1 + [H]", "bond_dissociation_enthalpy_kj_per_mol": 479}
{"bond": "C-H", "radicals_formed": "C#CCCC(C=O)c1[c]cc(Cl)cc1 + [H]", "bond_dissociation_enthalpy_kj_per_mol": 473}
{"bond": "C-H", "radicals_formed": "C#CC[CH]C(C=O)c1ccc(Cl)cc1 + [H]", "bond_dissociation_enthalpy_kj_per_mol": 422}
{"bond": "C-Cl", "radicals_formed": "C#CCCC(C=O)c1cc[c]cc1 + [Cl]", "bond_dissociation_enthalpy_kj_per_mol": 406}
{"bond": "C-C", "radicals_formed": "C#CCC[CH]C=O + Clc1cc[c]cc1", "bond_dissociation_enthalpy_kj_per_mol": 396}
{"bond": "C-H", "radicals_formed": "C#C[CH]CC(C=O)c1ccc(Cl)cc1 + [H]", "bond_dissociation_enthalpy_kj_per_mol": 378}
{"bond": "C-H", "radicals_formed": "C#CCCC([C]=O)c1ccc(Cl)cc1 + [H]", "bond_dissociation_enthalpy_kj_per_mol": 377}
{"bond": "C-H", "radicals_formed": "C#CCC[C](C=O)c1ccc(Cl)cc1 + [H]", "bond_dissociation_enthalpy_kj_per_mol": 346}
{"bond": "C-C", "radicals_formed": "C#C[CH2] + [CH2]C(C=O)c1ccc(Cl)cc1", "bond_dissociation_enthalpy_kj_per_mol": 337}
{"bond": "C-C", "radicals_formed": "C#CC[CH2] + O=C[CH]c1ccc(Cl)cc1", "bond_dissociation_enthalpy_kj_per_mol": 308}
{"bond": "C-C", "radicals_formed": "C#CCC[CH]c1ccc(Cl)cc1 + [CH]=O", "bond_dissociation_enthalpy_kj_per_mol": 301}

## C=CC(OC=CCC)c1ccc([N+](=O)[O-])cc1

{"bond": "C-H", "radicals_formed": "C=CC(OC=CCC)c1c[c]c([N+](=O)[O-])cc1 + [H]", "bond_dissociation_enthalpy_kj_per_mol": 483}
{"bond": "C-H", "radicals_formed": "C=CC(OC=CCC)c1[c]cc([N+](=O)[O-])cc1 + [H]", "bond_dissociation_enthalpy_kj_per_mol": 475}
{"bond": "C-H", "radicals_formed": "[CH]=CC(OC=CCC)c1ccc([N+](=O)[O-])cc1 + [H]", "bond_dissociation_enthalpy_kj_per_mol": 467}
{"bond": "C-H", "radicals_formed": "C=[C]C(OC=CCC)c1ccc([N+](=O)[O-])cc1 + [H]", "bond_dissociation_enthalpy_kj_per_mol": 459}
{"bond": "C-H", "radicals_formed": "C=CC(OC=[C]CC)c1ccc([N+](=O)[O-])cc1 + [H]", "bond_dissociation_enthalpy_kj_per_mol": 454}
{"bond": "C-H", "radicals_formed": "C=CC(O[C]=CCC)c1ccc([N+](=O)[O-])cc1 + [H]", "bond_dissociation_enthalpy_kj_per_mol": 452}
{"bond": "C-O", "radicals_formed": "C=CC([O])c1ccc([N+](=O)[O-])cc1 + [CH]=CCC", "bond_dissociation_enthalpy_kj_per_mol": 426}
{"bond": "C-H", "radicals_formed": "[CH2]CC=COC(C=C)c1ccc([N+](=O)[O-])cc1 + [H]", "bond_dissociation_enthalpy_kj_per_mol": 425}
{"bond": "C-C", "radicals_formed": "[CH]=COC(C=C)c1ccc([N+](=O)[O-])cc1 + [CH2]C", "bond_dissociation_enthalpy_kj_per_mol": 422}
{"bond": "C-C", "radicals_formed": "C=C[CH]OC=CCC + O=[N+]([O-])c1cc[c]cc1", "bond_dissociation_enthalpy_kj_per_mol": 360}
{"bond": "C-H", "radicals_formed": "C=CC(OC=C[CH]C)c1ccc([N+](=O)[O-])cc1 + [H]", "bond_dissociation_enthalpy_kj_per_mol": 356}
{"bond": "C-C", "radicals_formed": "[CH]=C + CCC=CO[CH]c1ccc([N+](=O)[O-])cc1", "bond_dissociation_enthalpy_kj_per_mol": 351}
{"bond": "C-H", "radicals_formed": "C=C[C](OC=CCC)c1ccc([N+](=O)[O-])cc1 + [H]", "bond_dissociation_enthalpy_kj_per_mol": 331}
{"bond": "C-C", "radicals_formed": "[CH2]C=COC(C=C)c1ccc([N+](=O)[O-])cc1 + [CH3]", "bond_dissociation_enthalpy_kj_per_mol": 309}
{"bond": "C-O", "radicals_formed": "C=C[CH]c1ccc([N+](=O)[O-])cc1 + CCC=C[O]", "bond_dissociation_enthalpy_kj_per_mol": 166}

## NNc1ccc2cnccc2c1

{"bond": "C-H", "radicals_formed": "NNc1[c]c2ccncc2cc1 + [H]", "bond_dissociation_enthalpy_kj_per_mol": 477}
{"bond": "C-H", "radicals_formed": "NNc1ccc2cnc[c]c2c1 + [H]", "bond_dissociation_enthalpy_kj_per_mol": 474}
{"bond": "C-H", "radicals_formed": "NNc1[c]cc2cnccc2c1 + [H]", "bond_dissociation_enthalpy_kj_per_mol": 474}
{"bond": "C-H", "radicals_formed": "NNc1c[c]c2cnccc2c1 + [H]", "bond_dissociation_enthalpy_kj_per_mol": 474}
{"bond": "C-H", "radicals_formed": "NNc1ccc2cn[c]cc2c1 + [H]", "bond_dissociation_enthalpy_kj_per_mol": 454}
{"bond": "C-H", "radicals_formed": "NNc1ccc2[c]nccc2c1 + [H]", "bond_dissociation_enthalpy_kj_per_mol": 443}
{"bond": "C-N", "radicals_formed": "[NH]N + [c]1ccc2cnccc2c1", "bond_dissociation_enthalpy_kj_per_mol": 359}
{"bond": "N-H", "radicals_formed": "[NH]Nc1ccc2cnccc2c1 + [H]", "bond_dissociation_enthalpy_kj_per_mol": 338}
{"bond": "N-H", "radicals_formed": "N[N]c1ccc2cnccc2c1 + [H]", "bond_dissociation_enthalpy_kj_per_mol": 319}
{"bond": "N-N", "radicals_formed": "[NH2] + [NH]c1ccc2cnccc2c1", "bond_dissociation_enthalpy_kj_per_mol": 232}

## CC(C)(C)c1ccc2ccc(C#N)nc2c1

{"bond": "C-C", "radicals_formed": "CC(C)(C)c1ccc2cc[c]nc2c1 + [C]#N", "bond_dissociation_enthalpy_kj_per_mol": 524}
{"bond": "C-H", "radicals_formed": "CC(C)(C)c1ccc2c[c]c(C#N)nc2c1 + [H]", "bond_dissociation_enthalpy_kj_per_mol": 480}
{"bond": "C-H", "radicals_formed": "CC(C)(C)c1[c]c2nc(C#N)ccc2cc1 + [H]", "bond_dissociation_enthalpy_kj_per_mol": 478}
{"bond": "C-H", "radicals_formed": "CC(C)(C)c1ccc2[c]cc(C#N)nc2c1 + [H]", "bond_dissociation_enthalpy_kj_per_mol": 473}
{"bond": "C-H", "radicals_formed": "CC(C)(C)c1c[c]c2ccc(C#N)nc2c1 + [H]", "bond_dissociation_enthalpy_kj_per_mol": 473}
{"bond": "C-H", "radicals_formed": "CC(C)(C)c1[c]cc2ccc(C#N)nc2c1 + [H]", "bond_dissociation_enthalpy_kj_per_mol": 467}
{"bond": "C-H", "radicals_formed": "[CH2]C(C)(C)c1ccc2ccc(C#N)nc2c1 + [H]", "bond_dissociation_enthalpy_kj_per_mol": 428}
{"bond": "C-C", "radicals_formed": "C[C](C)C + N#Cc1ccc2cc[c]cc2n1", "bond_dissociation_enthalpy_kj_per_mol": 418}
{"bond": "C-C", "radicals_formed": "[CH3] + C[C](C)c1ccc2ccc(C#N)nc2c1", "bond_dissociation_enthalpy_kj_per_mol": 315}